## Electron affinities of radicals (calculated, isolated molecules, 298.15 K, from a machine-learned potential, ±0.5 kcal/mol)

radical: anion; electron affinity (kcal/mol)
- CN(C)C1=C[N]C(C=O)=N1: CN(C)c1c[n-]c(C=O)n1; 58.5